Isomers, calculated (gas phase, 298.15 K, machine-learned potential, ±0.3 kcal/mol)

C12H16N2OS:

isomer: ΔH relative to the lowest isomer listed (kcal/mol)
- O=C(N[C@@H]1CC[C@H]2NCC[C@H]21)c1cccs1: 0.0
- O=C(N[C@@H]1CC[C@@H]2NCC[C@@H]21)c1cccs1: 0.1
- O=C(N[C@@H]1CC[C@@H]2NCC[C@H]21)c1cccs1: 11.3
- O=C(N[C@@H]1CC[C@H]2NCC[C@@H]21)c1cccs1: 11.5

C12H16N4O3S:

- CC(=O)[C@@]1(C)C[C@]2(CSc3nnno3)N[C@@]23CCO[C@@H]13: 0.0
- CC(=O)[C@@]1(C)C[C@@]2(CSc3nnno3)N[C@]23CCO[C@@H]31: 1.5
- CC(=O)[C@@]1(C)C[C@@]2(CSc3nnno3)N[C@]23CCO[C@H]31: 10.5

C17H31N3O2:

- N[C@@]12CCC[C@@H](O)[C@]1(O[C@@H]1CC[C@@H]3CC[C@@H]3N1)CCCCN2: 0.0
- N[C@@]12CCC[C@@H](O)[C@@]1(O[C@H]1CC[C@@H]3CC[C@H]3N1)CCCCN2: 5.9
- N[C@@]12CCC[C@@H](O)[C@@]1(O[C@H]1CC[C@H]3CC[C@@H]3N1)CCCCN2: 8.8
- N[C@@]12CCC[C@@H](O)[C@@]1(O[C@@H]1CC[C@H]3CC[C@@H]3N1)CCCCN2: 10.3